## Reaction energies (calculated, gas phase, 298.15 K, ±0.9 kcal/mol)

reaction	ΔH (kcal/mol)	Gibbs energy of reaction (kcal/mol)	log10 K
C=CC1C(=O)NC1c1ccc(C#N)cc1 + C = C#N + C=CC1C(=O)NC1c1ccc(C)cc1	8.4	7.2	-5.3
C=CC1C(=O)NC1c1ccc(C#N)cc1 + ClCl = C=CC1C(=O)NC1(Cl)c1ccc(C#N)cc1 + Cl	-30.0	-29.1	21.3
C=CC1C(=O)NC1c1ccc(C#N)cc1 + C=CC=C = N#Cc1ccc(C2NC(=O)C2C2CC=CCC2)cc1	-41.2	-26.0	19.0
C=CC1C(=O)NC1c1ccc(C#N)cc1 + Cl = N#Cc1ccc(C2NC(=O)C2CCCl)cc1	-15.9	-4.8	3.5